Reaction enthalpies from bond strengths (computed, isolated molecules, 298.15 K, bond dissociation enthalpies in kJ/mol, machine-learned potential, ±1.9 kJ/mol)

Oc1cc(Br)on1 + F (hydrogen fluoride) → Fc1cc(Br)on1 + O (water); broken C-O in Oc1cc(Br)on1 490.6, F-H in F (hydrogen fluoride) 570.3; formed C-F in Fc1cc(Br)on1 530.8, O-H in O (water) 496.4; ΔH 1060.9 - 1027.2 = 33.7 kJ/mol